Computed geometry and vibrations (gas phase, Å, at the energy minimum)

C[C@H](Br)CF, C3H6BrF:

Frequencies (harmonic, cm-1): 131, 206, 252, 278, 332, 414, 670, 913, 942, 1031, 1052, 1149, 1179, 1228, 1282, 1371, 1417, 1422, 1498, 1500, 1519, 3048, 3069, 3113, 3129, 3139, 3147
Zero-point energy: 54.9 kcal/mol
Entropy at 298.15 K (vibrations below 60 cm^-1 counted as 60): 333.6 J/(mol K)
Rotational constants (GHz): 6.754, 1.549, 1.315

11
C[C@H](Br)CF C3H6BrF
H 0.109 0.868 1.561
H -0.234 -1.478 -0.376
C 0.087 0.479 -1.185
H -1.446 0.156 1.100
Br 2.108 -0.895 0.139
H 0.538 0.109 -2.103
F -1.259 0.713 -1.428
C -0.384 -0.048 1.239
H 0.549 1.424 -0.899
H -0.268 -0.797 2.017
C 0.201 -0.531 -0.067

C[C@H](Br)OC(F)(F)F, C3H4BrF3O:

Frequencies (harmonic, cm-1): 33, 79, 172, 244, 253, 287, 394, 442, 473, 601, 614, 646, 700, 858, 979, 1044, 1127, 1147, 1210, 1265, 1275, 1318, 1404, 1432, 1490, 1497, 3057, 3131, 3145, 3163
Zero-point energy: 47.9 kcal/mol
Entropy at 298.15 K (vibrations below 60 cm^-1 counted as 60): 384.9 J/(mol K)
Rotational constants (GHz): 2.502, 0.813, 0.697

12
C[C@H](Br)OC(F)(F)F C3H4BrF3O
F 2.643 -0.830 -0.842
C -1.589 0.518 -0.566
H -2.477 0.724 0.025
C 1.651 -0.769 0.022
F 1.153 -2.000 0.184
H -1.745 -0.383 -1.159
F 2.130 -0.389 1.203
O 0.727 0.082 -0.470
H -0.548 -0.509 1.039
H -1.400 1.357 -1.231
Br -0.136 1.890 1.455
C -0.408 0.309 0.339

C[C@H](Br)Oc1ccccc1, C8H9BrO:

Frequencies (harmonic, cm-1): 41, 77, 145, 215, 245, 267, 303, 386, 420, 468, 516, 582, 614, 622, 701, 764, 813, 833, 906, 960, 979, 1000, 1018, 1034, 1049, 1105, 1146, 1158, 1172, 1199, 1249, 1284, 1330, 1360, 1389, 1425, 1489, 1493, 1496, 1533, 1641, 1652, 3055, 3100, 3139, 3161, 3187, 3195, 3207, 3214, 3224
Zero-point energy: 95.2 kcal/mol
Entropy at 298.15 K (vibrations below 60 cm^-1 counted as 60): 407.1 J/(mol K)
Rotational constants (GHz): 2.019, 0.518, 0.448

19
C[C@H](Br)Oc1ccccc1 C8H9BrO
H 1.840 -3.493 -1.140
Br 1.936 -0.743 -2.269
H -2.355 1.915 -1.490
C -0.816 0.621 -0.766
H 2.741 -2.519 0.034
C -0.064 1.062 1.489
C 0.989 -1.576 -0.734
H -1.015 2.684 2.501
C -1.719 1.677 -0.650
H -2.503 3.238 0.594
C -1.801 2.422 0.517
H 0.592 0.802 2.307
H 1.212 -3.281 0.509
C 0.003 0.317 0.315
H 0.004 -1.803 -1.136
C 1.749 -2.800 -0.308
H -0.749 0.077 -1.695
O 0.919 -0.709 0.336
C -0.964 2.110 1.587

C[C@H](Br)S(C)(=O)=O, C3H7BrO2S:

Frequencies (harmonic, cm-1): 62, 148, 184, 213, 240, 267, 274, 342, 355, 503, 524, 628, 709, 788, 969, 973, 990, 1074, 1098, 1179, 1211, 1294, 1353, 1382, 1414, 1458, 1463, 1495, 1501, 3057, 3066, 3121, 3144, 3155, 3167, 3190
Zero-point energy: 65.7 kcal/mol
Entropy at 298.15 K (vibrations below 60 cm^-1 counted as 60): 386.9 J/(mol K)
Rotational constants (GHz): 2.576, 1.019, 0.871

14
C[C@H](Br)S(C)(=O)=O C3H7BrO2S
H -0.434 0.607 2.844
H -1.558 1.093 1.548
H 1.498 -0.998 -1.648
O -0.621 -1.521 1.053
H -0.030 -1.895 -1.540
O 1.586 -0.381 1.055
H -1.229 0.228 -0.956
H 0.198 -0.675 -2.809
H 0.061 1.865 1.674
S 0.172 -0.344 0.845
C 0.420 -0.932 -1.777
Br 0.603 1.869 -1.248
C -0.151 0.128 -0.860
C -0.514 0.957 1.818

C[C@H](Br)[S@](C)=O, C3H7BrOS:

Frequencies (harmonic, cm-1): 84, 154, 194, 225, 253, 283, 293, 342, 458, 612, 662, 710, 946, 959, 996, 1065, 1103, 1113, 1194, 1311, 1330, 1406, 1458, 1471, 1496, 1505, 3048, 3055, 3113, 3131, 3145, 3163, 3167
Zero-point energy: 62.1 kcal/mol
Entropy at 298.15 K (vibrations below 60 cm^-1 counted as 60): 372.8 J/(mol K)
Rotational constants (GHz): 3.487, 1.080, 0.997

13
C[C@H](Br)[S@](C)=O C3H7BrOS
H -2.098 -1.149 0.787
O 0.575 1.829 1.124
H -0.811 -0.322 1.684
H -0.412 -1.561 0.474
H -1.829 1.079 -0.172
Br -1.284 -0.327 -2.123
C -1.090 -0.748 0.720
H 1.657 -0.579 0.434
H 2.656 0.545 -0.516
C 1.692 0.048 -0.454
S 0.479 1.361 -0.279
C -1.040 0.345 -0.319
H 1.503 -0.521 -1.361

C[C@H](Br)c1ccco1, C6H7BrO:

Frequencies (harmonic, cm-1): 53, 98, 205, 259, 269, 298, 454, 565, 608, 678, 703, 754, 825, 882, 899, 939, 996, 1030, 1074, 1100, 1119, 1177, 1213, 1246, 1267, 1365, 1416, 1437, 1494, 1505, 1542, 1633, 3048, 3117, 3130, 3149, 3261, 3272, 3294
Zero-point energy: 73.4 kcal/mol
Entropy at 298.15 K (vibrations below 60 cm^-1 counted as 60): 374.6 J/(mol K)
Rotational constants (GHz): 2.873, 0.854, 0.728

15
C[C@H](Br)c1ccco1 C6H7BrO
Br 0.934 -2.576 0.741
H -2.316 -0.809 -0.277
H 2.641 1.904 -1.260
H -0.874 1.242 1.162
O 1.423 0.265 -0.947
C -0.039 1.144 0.491
H 0.958 3.165 0.484
C 0.917 2.148 0.138
H -0.188 -1.717 -1.272
C 1.774 1.559 -0.729
H -1.993 -2.465 0.265
H -1.666 -1.109 1.343
C 0.316 0.024 -0.192
C -1.643 -1.437 0.306
C -0.243 -1.337 -0.255